## Proton affinity by substituent (computed, gas phase, 298.15 K, ±2 kJ/mol)

substituent: molecule | product | proton affinity (kJ/mol)
cyano: N#CCOC(=O)c1cccc(N)c1 | N#CCOC(=[OH+])c1cccc(N)c1 | 823.4
trifluoromethyl: Nc1cccc(C(=O)OCC(F)(F)F)c1 | Nc1cccc(C(=[OH+])OCC(F)(F)F)c1 | 831.3
bromo: Nc1cccc(C(=O)OCBr)c1 | Nc1cccc(C(=[OH+])OCBr)c1 | 847.4
hydroxy: Nc1cccc(C(=O)OCO)c1 | Nc1cccc(C(=[OH+])OCO)c1 | 851.7
methylsulfonyl: CS(=O)(=O)COC(=O)c1cccc(N)c1 | CS(=O)(=O)COC(=[OH+])c1cccc(N)c1 | 860.3
isopropyl: CC(C)COC(=O)c1cccc(N)c1 | CC(C)COC(=[OH+])c1cccc(N)c1 | 875.3
tert-butyl: CC(C)(C)COC(=O)c1cccc(N)c1 | CC(C)(C)COC(=[OH+])c1cccc(N)c1 | 877.6
cyclopropyl: Nc1cccc(C(=O)OCC2CC2)c1 | Nc1cccc(C(=[OH+])OCC2CC2)c1 | 877.6
methylthio: CSCOC(=O)c1cccc(N)c1 | CSCOC(=[OH+])c1cccc(N)c1 | 877.8
benzyl: Nc1cccc(C(=O)OCCc2ccccc2)c1 | Nc1cccc(C(=[OH+])OCCc2ccccc2)c1 | 892.8
hydroxymethyl: Nc1cccc(C(=O)OCCO)c1 | Nc1cccc(C(=[OH+])OCCO)c1 | 900.4
acetamido: CC(=O)NCOC(=O)c1cccc(N)c1 | CC(=O)NCOC(=[OH+])c1cccc(N)c1 | 921.6